Computed conformers of CP(C)O[C@H]1CC[C@H]1OC(F)(F)F (gas phase, atoms numbered as in the SMILES, hydrogens last, from a machine-learned potential, ±0.4 kJ/mol):

| conformer | shape | relative energy (kJ/mol) |
| --- | --- | --- |
| 1 | C1-P2-O4-C5 -134°; P2-O4-C5-C6 174°; C7-C8-O9-C10 -147°; C8-O9-C10-F11 -54° | 0.0 |
| 2 | C1-P2-O4-C5 -143°; P2-O4-C5-C6 176°; C7-C8-O9-C10 -98°; C8-O9-C10-F11 56° | 1.2 |
| 3 | C1-P2-O4-C5 -121°; P2-O4-C5-C6 -34°; C7-C8-O9-C10 -96°; C8-O9-C10-F11 59° | 5.7 |
| 4 | C1-P2-O4-C5 -100°; P2-O4-C5-C6 88°; C7-C8-O9-C10 -99°; C8-O9-C10-F11 55° | 6.1 |
| 5 | C1-P2-O4-C5 58°; P2-O4-C5-C6 106°; C7-C8-O9-C10 -171°; C8-O9-C10-F11 -55° | 6.7 |